## Enthalpies of isomers, calculated (gas phase, 298.15 K)

### C10H14O2S (±0.02 eV)

| isomer | enthalpy above the lowest of these (eV) |
| --- | --- |
| C#CC[C@@]12OCC[C@@H]1[C@@H](O)CCS2 | 1.862 |
| C=C[C@@H](CC(=O)O)S/C=C\C1CC1 | 1.453 |
| CCO[C@@H](C)CC(=O)c1cccs1 | 0.404 |
| c1csc(COCOCC2CC2)c1 | 1.883 |
| CO[C@@H](C)Oc1ccc(C)cc1S | 0.421 |
| Cc1ccc(COCOCS)cc1 | 0.682 |
| COc1ccc(C[C@@H](S)CO)cc1 | 0.458 |
| C[C@@H](Cc1ccccc1)S(C)(=O)=O | 0.000 |

### C16H23F2NO4S (±0.015 eV)

| isomer | enthalpy above the lowest of these (eV) |
| --- | --- |
| COC(=O)[C@@H]1CC[C@@H](C#CS(C)(=O)=O)[C@@]2(C(F)F)CCNC[C@@H]2C1 | 0.030 |
| COC(=O)[C@@H]1CC[C@@H](C#CS(C)(=O)=O)[C@]2(C(F)F)CCNC[C@@H]2C1 | 0.000 |
| COC(=O)[C@@H]1CC[C@H](C#CS(C)(=O)=O)[C@@]2(C(F)F)CCNC[C@@H]2C1 | 0.077 |
| COC(=O)[C@@H]1CC[C@@H](C#CS(C)(=O)=O)[C@]2(C(F)F)CCNC[C@H]2C1 | 0.057 |

### C4H13N2P (±0.014 eV)

| isomer | enthalpy above the lowest of these (eV) |
| --- | --- |
| CP(C)CC(N)N | 0.000 |
| CP(C)[C@@H](N)CN | 0.232 |

### C10H8ClF3O (±0.011 eV)

| isomer | enthalpy above the lowest of these (eV) |
| --- | --- |
| FC(F)(F)Oc1cccc(/C=C/CCl)c1 | 0.000 |
| FC(F)(F)Oc1cccc(/C=C\CCl)c1 | 0.042 |